Geometry and vibrations, computed (gas phase, Å, at the energy minimum)

FC(F)(F)c1ccnc(S)c1, C6H4F3NS

15
FC(F)(F)c1ccnc(S)c1 C6H4F3NS
S 0.458 -2.223 2.457
C 0.797 -0.312 0.555
C -1.008 0.456 -0.825
C -0.118 -1.173 1.169
N -1.403 -1.240 0.830
F 2.520 1.042 -1.130
H -1.399 1.081 -1.613
C 0.331 0.508 -0.455
H -0.742 -2.773 2.668
C -1.826 -0.436 -0.150
C 1.262 1.487 -1.115
H 1.833 -0.294 0.859
F 1.264 2.659 -0.468
H -2.874 -0.516 -0.403
F 0.905 1.734 -2.377

Vibrational wavenumbers, cm⁻¹: 11, 118, 145, 174, 256, 271, 320, 336, 404, 444, 450, 524, 588, 658, 674, 744, 751, 834, 854, 901, 916, 991, 1002, 1107, 1122, 1169, 1190, 1212, 1267, 1312, 1359, 1412, 1506, 1610, 1650, 2719, 3188, 3211, 3226
Zero-point energy: 243.0 kJ/mol
Entropy at 298.15 K (vibrations below 60 cm^-1 counted as 60): 405.2 J/(mol K)
Rotational constants (GHz): 1.901, 0.569, 0.474

C=C[C@@H](C#N)OC(=O)Cc1ccc(OC)cc1, C13H13NO3

30
C=C[C@@H](C#N)OC(=O)Cc1ccc(OC)cc1 C13H13NO3
H 3.218 0.466 -0.441
O 2.884 1.899 1.606
H 1.834 -1.465 -1.139
H 3.349 3.414 2.833
C 0.982 0.463 2.098
C -2.341 0.814 -2.069
C 2.596 2.636 2.779
C 2.067 0.854 1.318
C -1.397 1.375 -1.321
H 1.605 3.090 2.726
H 2.660 2.005 3.666
O -1.353 -1.383 -1.748
C -0.388 -2.472 0.098
H -0.597 0.799 -0.877
H -1.409 2.440 -1.143
C -1.635 -1.903 -0.524
N -2.301 -1.082 -4.948
C 0.504 -1.338 0.544
C -2.418 -0.662 -2.359
C 0.211 -0.629 1.701
C 2.371 0.149 0.151
H -3.131 1.403 -2.515
H -0.694 -3.089 0.938
C 1.595 -0.932 -0.228
H -0.637 -0.921 2.307
H 0.726 0.991 3.003
C -2.336 -0.913 -3.806
O -2.723 -1.861 -0.018
H -3.368 -1.057 -1.995
H 0.127 -3.089 -0.636

Vibrational wavenumbers, cm⁻¹: 18, 25, 40, 55, 76, 97, 102, 133, 176, 178, 225, 260, 298, 308, 324, 352, 402, 423, 434, 458, 521, 529, 542, 581, 619, 646, 691, 706, 735, 801, 828, 841, 869, 910, 927, 955, 964, 968, 977, 1006, 1025, 1032, 1043, 1081, 1124, 1144, 1158, 1183, 1198, 1213, 1227, 1273, 1296, 1310, 1322, 1329, 1337, 1353, 1368, 1451, 1457, 1479, 1481, 1507, 1517, 1556, 1630, 1664, 1696, 1810, 2300, 3024, 3070, 3080, 3092, 3144, 3158, 3162, 3177, 3180, 3183, 3208, 3221, 3254
Zero-point energy: 619.2 kJ/mol
Entropy at 298.15 K (vibrations below 60 cm^-1 counted as 60): 545.5 J/(mol K)
Rotational constants (GHz): 0.886, 0.251, 0.231